## Electron affinities of radicals (calculated, isolated molecules, 298.15 K, ±0.02 eV)

radical	anion	electron affinity (eV)
CC[C](Br)S(C)=O	CC[C-](Br)S(C)=O	1.974
[CH2]S(=O)C(Br)CC	[CH2-]S(=O)C(Br)CC	1.988
O=C(O)[CH]SCc1ccccc1	O=C(O)[CH-]SCc1ccccc1	2.098
[O]Cc1cc2ccc(C3CC3)cc2o1	[O-]Cc1cc2ccc(C3CC3)cc2o1	2.379
CN(C)c1cnc(C([NH])=O)nc1	CN(C)c1cnc(C([NH-])=O)nc1	2.680
[O]C(=O)c1c[nH]c(C2CC2)n1	O=C([O-])c1c[nH]c(C2CC2)n1	3.253
O=C(O)C1=C[N]C(C2CC2)=N1	O=C(O)c1c[n-]c(C2CC2)n1	3.293
COc1ccc(C2=CC(C(F)(F)F)=N[N]2)cc1	COc1ccc(-c2cc(C(F)(F)F)n[n-]2)cc1	3.357
[O]C(=O)n1ncnn1	O=C([O-])n1ncnn1	4.823